**Enthalpies of homolysis, calculated (gas phase, 298.15 K, some bonds left out, from a machine-learned potential, ±0.02 eV)**

**COC(O)C(=O)CC(C)(C)C**

| bond | radicals formed | enthalpy of homolysis (eV) |
| --- | --- | --- |
| C-O | C[O] (methoxy radical) + CC(C)(C)CC(=O)[CH]O | 3.151 |
| C-O | CO[CH]C(=O)CC(C)(C)C + [OH] (hydroxyl radical) | 3.820 |
| C-C | CO[CH]O + CC(C)(C)C[C]=O | 3.500 |
| C-C | COC(O)[C]=O + [CH2]C(C)(C)C | 3.830 |
| C-C | [CH2]C(=O)C(O)OC + C[C](C)C (tert-butyl radical) | 3.482 |
| C-C | COC(O)C(=O)C[C](C)C + [CH3] (methyl radical) | 3.749 |
| C-H | [CH2]OC(O)C(=O)CC(C)(C)C + [H] (hydrogen atom) | 4.231 |
| C-H | CO[C](O)C(=O)CC(C)(C)C + [H] (hydrogen atom) | 3.371 |
| C-H | COC(O)C(=O)[CH]C(C)(C)C + [H] (hydrogen atom) | 3.977 |
| C-H | [CH2]C(C)(C)CC(=O)C(O)OC + [H] (hydrogen atom) | 4.442 |

**COCC(=O)C=CCC(C)(C)C**

| bond | radicals formed | enthalpy of homolysis (eV) |
| --- | --- | --- |
| C-O | [CH3] (methyl radical) + CC(C)(C)CC=CC(=O)C[O] | 3.600 |
| C-O | C[O] (methoxy radical) + [CH2]C(=O)C=CCC(C)(C)C | 3.367 |
| C-C | [CH2]OC + CC(C)(C)CC=C[C]=O | 3.382 |
| C-C | COC[C]=O + [CH]=CCC(C)(C)C | 4.193 |
| C-C | [CH]=CC(=O)COC + [CH2]C(C)(C)C | 4.447 |
| C-C | [CH2]C=CC(=O)COC + C[C](C)C (tert-butyl radical) | 2.994 |
| C-C | COCC(=O)C=CC[C](C)C + [CH3] (methyl radical) | 3.811 |
| C-H | [CH2]OCC(=O)C=CCC(C)(C)C + [H] (hydrogen atom) | 4.178 |
| C-H | CO[CH]C(=O)C=CCC(C)(C)C + [H] (hydrogen atom) | 3.628 |
| C-H | COCC(=O)[C]=CCC(C)(C)C + [H] (hydrogen atom) | 4.722 |
| C-H | COCC(=O)C=[C]CC(C)(C)C + [H] (hydrogen atom) | 4.639 |
| C-H | COCC(=O)C=C[CH]C(C)(C)C + [H] (hydrogen atom) | 3.666 |
| C-H | [CH2]C(C)(C)CC=CC(=O)COC + [H] (hydrogen atom) | 4.432 |

**N#CCN(B(O)O)C(=O)O**

| bond | radicals formed | enthalpy of homolysis (eV) |
| --- | --- | --- |
| C-C | [C]#N + [CH2]N(B(O)O)C(=O)O | 4.869 |
| C-N | [CH2]C#N + O=C(O)[N]B(O)O | 3.940 |
| B-N | N#CC[N]C(=O)O + O[B]O | 5.876 |
| B-O | N#CCN([B]O)C(=O)O + [OH] (hydroxyl radical) | 6.580 |
| C-N | N#CC[N]B(O)O + O=[C]O | 4.855 |
| C-O | N#CCN([C]=O)B(O)O + [OH] (hydroxyl radical) | 4.846 |
| C-H | N#C[CH]N(B(O)O)C(=O)O + [H] (hydrogen atom) | 3.946 |
| O-H | N#CCN(B([O])O)C(=O)O + [H] (hydrogen atom) | 5.301 |
| O-H | N#CCN(B(O)O)C([O])=O + [H] (hydrogen atom) | 4.881 |

**O=C(Cc1cnsc1)c1ccc2nnccc2c1**

| bond | radicals formed | enthalpy of homolysis (eV) |
| --- | --- | --- |
| C-C | O=[C]c1ccc2nnccc2c1 + [CH2]c1cnsc1 | 3.165 |
| C-C | [CH2]C(=O)c1ccc2nnccc2c1 + [c]1cnsc1 | 4.347 |
| C-C | O=[C]Cc1cnsc1 + [c]1ccc2nnccc2c1 | 4.258 |
| C-H | O=C([CH]c1cnsc1)c1ccc2nnccc2c1 + [H] (hydrogen atom) | 3.568 |
| C-H | O=C(Cc1[c]nsc1)c1ccc2nnccc2c1 + [H] (hydrogen atom) | 4.799 |
| C-H | O=C(Cc1[c]snc1)c1ccc2nnccc2c1 + [H] (hydrogen atom) | 5.088 |
| C-H | O=C(Cc1cnsc1)c1[c]cc2nnccc2c1 + [H] (hydrogen atom) | 4.863 |
| C-H | O=C(Cc1cnsc1)c1c[c]c2nnccc2c1 + [H] (hydrogen atom) | 5.005 |
| C-H | O=C(Cc1cnsc1)c1ccc2nn[c]cc2c1 + [H] (hydrogen atom) | 4.807 |
| C-H | O=C(Cc1cnsc1)c1ccc2nnc[c]c2c1 + [H] (hydrogen atom) | 4.841 |
| C-H | O=C(Cc1cnsc1)c1[c]c2ccnnc2cc1 + [H] (hydrogen atom) | 4.823 |

**C=CCOC(=O)C(N)F**

| bond | radicals formed | enthalpy of homolysis (eV) |
| --- | --- | --- |
| C-C | [CH]=C (vinyl radical) + [CH2]OC(=O)C(N)F | 4.335 |
| C-O | [CH2]C=C (allyl radical) + NC(F)C([O])=O | 3.323 |
| C-O | C=CC[O] + NC(F)[C]=O | 4.363 |
| C-C | C=CCO[C]=O + N[CH]F | 3.890 |
| C-N | C=CCOC(=O)[CH]F + [NH2] (amino radical) | 3.848 |
| C-F | C=CCOC(=O)[CH]N + [F] (fluorine atom) | 4.245 |
| C-H | [CH]=CCOC(=O)C(N)F + [H] (hydrogen atom) | 4.864 |
| C-H | C=[C]COC(=O)C(N)F + [H] (hydrogen atom) | 4.761 |
| C-H | C=C[CH]OC(=O)C(N)F + [H] (hydrogen atom) | 3.638 |
| C-H | C=CCOC(=O)[C](N)F + [H] (hydrogen atom) | 3.835 |
| N-H | C=CCOC(=O)C([NH])F + [H] (hydrogen atom) | 4.589 |

**FC(F)c1csnn1**

| bond | radicals formed | enthalpy of homolysis (eV) |
| --- | --- | --- |
| C-F | [F] (fluorine atom) + F[CH]c1csnn1 | 4.701 |
| C-C | F[CH]F + [c]1csnn1 | 4.705 |
| C-H | F[C](F)c1csnn1 + [H] (hydrogen atom) | 4.475 |
| C-H | FC(F)c1[c]snn1 + [H] (hydrogen atom) | 5.205 |